## Computed reaction energies (isolated molecules, 298.15 K, ±3 kJ/mol)

reaction	type	heat of reaction (kJ/mol)	Gibbs energy of reaction (kJ/mol)	log10 K
CC(C)(C)c1cocn1 + chlorine (ClCl) → CC(C)(C)c1coc(Cl)n1 + hydrogen chloride (Cl)	chlorination of the aromatic ring	-109.4	-107.3	18.8
CC(C)(C)c1cocn1 + chlorine (ClCl) → CC(C)(CCl)c1cocn1 + hydrogen chloride (Cl)	chlorination of a saturated carbon	-120.4	-118.3	20.7
CCc1c[nH]c(S)n1 + methane (C) → ethane (CC) + Cc1c[nH]c(S)n1	exchange of groups with methane	10.8	8.0	-1.4
CCc1c[nH]c(S)n1 + chlorine (ClCl) → CCc1nc(S)[nH]c1Cl + hydrogen chloride (Cl)	chlorination of the aromatic ring	-110.4	-106.9	18.7